# Computed geometry (isolated molecules, Å, at the energy minimum)

## NC(=O)N(C(=O)N[C@H]1CC[C@@H]1O)[C@@H]1CC[C@](C(=O)O)(C(F)F)CC1, C14H21F2N3O5

45
NC(=O)N(C(=O)N[C@H]1CC[C@@H]1O)[C@@H]1CC[C@](C(=O)O)(C(F)F)CC1
O -1.69 -0.76 -2.78
C -2.92 2.04 0.06
H 0.65 0.52 3.84
C -2.71 0.84 -0.88
H -3.41 3.84 -1.24
H -3.59 0.19 -0.88
O 2.91 0.01 4.45
C 0.54 -1.72 0.90
C 0.61 -2.41 -2.38
H 0.21 -3.42 -4.05
H 3.40 -0.06 0.61
H -3.50 1.88 0.96
O -3.53 1.41 -3.20
C 2.51 0.50 0.87
C 2.00 -0.04 2.21
F 1.31 2.12 2.86
H 1.95 -1.64 -0.64
H -0.45 -1.35 1.19
C -1.04 -0.68 -1.74
H 4.92 -0.37 3.50
C -3.59 2.78 -1.13
C -2.84 1.82 -2.06
H 0.67 1.06 -0.11
N -1.49 0.09 -0.72
N -0.12 -2.67 -3.48
H -3.09 0.60 -3.49
N 0.17 -1.35 -1.54
H -1.01 0.14 0.15
C 3.10 -0.08 3.26
H 0.43 -2.79 0.73
H 2.42 -2.10 1.85
H -1.96 2.50 0.33
O 4.32 -0.31 2.75
H -1.85 2.21 -2.31
H 2.81 1.54 0.99
C 0.91 0.83 2.83
C 1.53 -1.51 2.05
C 1.05 -1.09 -0.39
H 1.97 0.66 -1.20
O 1.61 -3.04 -2.09
H 1.11 -1.86 2.99
H -4.65 2.58 -1.17
F -0.24 0.81 2.08
C 1.49 0.37 -0.26
H -0.91 -2.10 -3.71

Rotational constants (GHz): 0.341, 0.163, 0.119

## NC(=O)N(C(=O)N[C@H]1CC[C@@H]1O)[C@@H]1CC[C@@](C(=O)O)(C(F)F)CC1, C14H21F2N3O5

45
NC(=O)N(C(=O)N[C@H]1CC[C@@H]1O)[C@@H]1CC[C@@](C(=O)O)(C(F)F)CC1
C 2.54 -0.53 2.88
F 1.36 -2.05 4.99
C 1.09 -1.74 1.30
H 0.35 0.92 1.40
O 3.58 -1.37 2.69
N -3.72 0.48 0.80
C 0.95 1.93 -3.25
H 2.08 -3.14 3.49
C 1.26 -2.46 3.70
C 0.80 2.34 -4.72
H 4.38 -0.83 2.74
C 0.07 -0.31 3.16
F 0.10 -3.17 3.60
C -2.99 0.44 -0.36
C -0.36 -1.86 0.83
H 0.57 2.72 -2.59
O 2.20 1.48 -2.86
H 0.92 3.39 -4.97
H -0.36 -2.13 -0.22
C 1.21 -1.26 2.77
H 1.47 1.74 -5.34
N -1.66 0.04 -0.23
C -0.70 0.28 -1.24
C -0.46 0.43 1.94
H -0.74 -0.90 3.61
H -0.85 -2.66 1.37
H 1.60 -2.70 1.19
H -1.36 2.49 -4.38
H -1.15 1.22 2.26
H -2.13 0.73 -2.59
O 0.49 0.14 -0.96
C -1.18 -0.56 1.04
H -3.26 0.70 1.66
H -2.09 -0.88 1.54
H -4.62 0.91 0.66
C -0.17 0.90 -3.49
C -0.62 1.74 -4.69
H 2.04 0.97 -2.05
H 0.30 -0.03 -3.83
O 2.69 0.65 3.07
O -3.52 0.72 -1.43
H 0.42 0.39 3.91
N -1.13 0.65 -2.45
H 1.60 -1.03 0.65
H -0.98 1.22 -5.57

Rotational constants (GHz): 0.381, 0.137, 0.110

## NC(=O)N(C=O)C(=O)c1conc1C[C@H]1CN1, C9H10N4O4

27
NC(=O)N(C=O)C(=O)c1conc1C[C@H]1CN1
C 1.23 -0.53 1.24
H -2.28 -1.55 -0.50
O 1.77 1.47 -1.76
H -2.63 1.96 -0.24
H 3.87 1.17 0.38
H -1.74 -3.18 -1.15
H -0.90 -0.42 1.17
C -0.96 1.30 -1.85
C -0.24 -2.15 0.10
O 3.32 -0.25 1.76
O -2.15 1.48 -1.98
C 1.76 0.45 0.35
C 1.16 1.18 -0.77
C 3.06 0.56 0.73
H -2.47 2.57 1.40
N -0.26 -1.55 -1.25
N -0.24 1.49 -0.68
H 0.34 -3.06 0.21
C -0.12 -1.18 1.25
C -1.46 -2.22 -0.72
N 2.15 -0.96 2.07
O -0.00 2.30 1.45
H -0.32 0.95 -2.66
H -0.25 -1.70 2.19
C -0.76 2.00 0.55
H 0.22 -2.16 -1.90
N -2.10 2.06 0.61

Rotational constants (GHz): 0.653, 0.452, 0.378

## NC(=O)N(Cc1ccccn1)c1nnsn1, C8H8N6OS

24
NC(=O)N(Cc1ccccn1)c1nnsn1
C 1.00 0.08 -0.63
C 3.23 -0.72 -0.98
C 3.11 -1.42 0.21
O -1.72 -1.10 -1.78
H -3.42 -0.49 0.81
H -0.39 0.71 -2.12
C -0.18 0.91 -1.08
N -0.66 2.16 1.29
N -2.45 1.63 2.86
N 0.88 -0.59 0.52
N -3.21 -0.88 -0.10
H 0.04 1.97 -0.95
C 1.92 -1.32 0.92
N -2.53 0.92 1.78
H 1.79 -1.86 1.85
S -1.16 2.63 2.75
C -1.51 1.22 0.90
H -3.62 -1.75 -0.39
H 2.19 0.59 -2.34
C 2.15 0.04 -1.41
N -1.39 0.61 -0.33
H 3.92 -2.03 0.59
C -2.10 -0.53 -0.78
H 4.13 -0.77 -1.57

Rotational constants (GHz): 0.734, 0.378, 0.293

## NC(=O)N(Cc1cnnn1COc1nnc[nH]1)c1nn[nH]n1, C8H10N12O2

32
NC(=O)N(Cc1cnnn1COc1nnc[nH]1)c1nn[nH]n1
N -1.54 2.38 0.83
N -1.31 1.12 0.41
N -0.39 2.95 1.03
C 0.65 -0.39 -0.15
H 1.50 -0.64 0.49
H 5.13 1.24 -0.82
C -1.97 -2.08 3.94
N 4.31 0.90 -1.30
N 3.08 0.31 -2.88
O -3.09 -0.06 1.42
O -0.94 -0.71 -2.26
H 1.61 -0.14 -4.04
N 1.15 -0.27 -1.52
N -1.07 -2.38 3.05
H -2.11 -0.63 -0.34
N -2.86 -1.16 3.45
H -0.05 -1.21 -0.11
C 0.21 -0.46 -2.55
H -3.18 0.81 -0.38
N 4.28 0.77 -2.60
H -0.04 -0.47 -4.53
C 2.44 0.19 -1.69
C 0.03 0.87 0.34
N 3.20 0.57 -0.66
N -1.37 -1.62 1.91
H -2.03 -2.50 4.93
H 1.63 2.31 0.83
N 0.65 -0.36 -3.82
H -3.64 -0.73 3.91
C -2.44 0.26 0.19
C -2.43 -0.93 2.19
C 0.59 2.06 0.74

Rotational constants (GHz): 0.527, 0.169, 0.168

## NC(=O)N(Cc1ncc(S(N)(=O)=O)[nH]1)c1cc(NOC=O)[nH]n1, C9H12N8O5S

35
NC(=O)N(Cc1ncc(S(N)(=O)=O)[nH]1)c1cc(NOC=O)[nH]n1
N -0.89 -4.26 -0.85
S -0.88 3.50 2.81
O -1.86 3.19 3.80
H -1.88 -4.02 -0.83
O 1.98 2.21 -1.14
C -0.97 1.48 -0.47
C -0.33 1.07 -1.75
H 3.20 -0.70 -1.33
N 0.88 0.27 -1.57
C 0.33 -5.57 0.63
C -2.28 1.66 1.21
O -0.73 -4.75 0.51
H -0.06 1.94 -2.33
N -2.12 1.03 0.00
H 0.32 -5.99 1.64
H -3.14 1.49 1.84
H -1.45 -1.32 -0.83
C 2.03 0.99 -1.28
H 1.71 -4.02 -1.37
H 0.54 2.76 0.22
C -0.14 -3.09 -1.04
C -1.22 2.48 1.46
N 1.72 -1.96 -1.56
O 0.52 3.44 3.07
N -1.16 5.02 2.24
C 0.72 -1.10 -1.40
N -0.39 2.37 0.37
H 3.99 0.82 -0.92
O 1.16 -5.79 -0.21
N 1.17 -3.17 -1.34
H -2.05 5.38 2.54
H -1.05 0.48 -2.31
C -0.49 -1.76 -1.07
N 3.18 0.29 -1.17
H -0.39 5.63 2.45

Rotational constants (GHz): 0.401, 0.119, 0.105